# Enthalpies of isomers (computed, gas phase, 298.15 K, machine-learned potential, ±1.1 kJ/mol)

## C15H8ClN3

isomer                               enthalpy above the lowest of these (kJ/mol)
C#Cc1ccc(/C=N\c2cc(Cl)nc(C#C)c2)cn1  13.9
C#Cc1ccc(/C=N/c2cc(Cl)nc(C#C)c2)cn1  0.0

## C8H17NO3S

isomer                            enthalpy above the lowest of these (kJ/mol)
C[C@@H](CN(C)C)OC(=O)C[S@@](C)=O  1.7
C[C@@H](CN(C)C)OC(=O)C[S@](C)=O   0.0